Calculated conformers (isolated molecules, atoms numbered as in the SMILES, hydrogens last, ±0.1 kcal/mol):

**CC(C)(C)C(C)(C)[C@@]1(CCO)CCCCO1**

| conformer | shape | relative energy (kcal/mol) |
| --- | --- | --- |
| 1 | C1-C2-C5-C6 41°; C2-C5-C8-C9 159°; C5-C8-C9-C10 -83°; C8-C9-C10-O11 -133°; C9-C10-O11-H36 -179°; C5 on C8 equatorial; C9 on C8 axial | 0.00 |
| 2 | C1-C2-C5-C6 -45°; C2-C5-C8-C9 -50°; C5-C8-C9-C10 -69°; C8-C9-C10-O11 -158°; C9-C10-O11-H36 -176°; C5 on C8 equatorial; C9 on C8 axial | 0.71 |
| 3 | C1-C2-C5-C6 -75°; C2-C5-C8-C9 155°; C5-C8-C9-C10 66°; C8-C9-C10-O11 168°; C9-C10-O11-H36 176°; C5 on C8 equatorial; C9 on C8 axial | 0.91 |
| 4 | C1-C2-C5-C6 -73°; C2-C5-C8-C9 51°; C5-C8-C9-C10 -88°; C8-C9-C10-O11 -161°; C9-C10-O11-H36 -67°; C5 on C8 equatorial; C9 on C8 axial | 3.21 |
| 5 | C1-C2-C5-C6 159°; C2-C5-C8-C9 160°; C5-C8-C9-C10 150°; C8-C9-C10-O11 78°; C9-C10-O11-H36 169°; C5 on C8 equatorial; C9 on C8 axial | 3.99 |

**CC(C)(C)C(C)(C)c1ccc[nH]1**

| conformer | shape | relative energy (kcal/mol) |
| --- | --- | --- |
| 1 | C1-C2-C5-C6 -71°; C2-C5-C8-C9 88° | 0.00 |
| 2 | C1-C2-C5-C6 50°; C2-C5-C8-C9 -99° | 0.62 |
| 3 | C1-C2-C5-C6 -166°; C2-C5-C8-C9 -22° | 4.54 |